Torsional energies (calculated, isolated molecules, the rest relaxed at each angle, atoms numbered as in the SMILES, hydrogens last, ±0.004 eV):

**CCSC(C)=O**

| C2-S3-C4-C5 angle (degrees) | energy (eV) |
| --- | --- |
| 0 | 0.170 |
| 30 | 0.235 |
| 60 | 0.400 |
| 90 | 0.478 |
| 120 | 0.338 |
| 150 | 0.094 |
| 180 | 0.000 |
| 210 | 0.094 |
| 240 | 0.338 |
| 270 | 0.478 |
| 300 | 0.400 |
| 330 | 0.235 |

**O=c1cc(CCl)oc2ccccc12**

| C3-C4-C5-Cl6 angle (degrees) | energy (eV) |
| --- | --- |
| 0 | 0.022 |
| 30 | 0.049 |
| 60 | 0.078 |
| 90 | 0.021 |
| 120 | 0.002 |
| 150 | 0.075 |
| 180 | 0.158 |
| 210 | 0.075 |
| 240 | 0.002 |
| 270 | 0.021 |
| 300 | 0.078 |
| 330 | 0.049 |

**CC#CCN=C=O**

| C3-C4-N5-C6 angle (degrees) | energy (eV) |
| --- | --- |
| 0 | 0.000 |
| 30 | 0.007 |
| 60 | 0.025 |
| 90 | 0.045 |
| 120 | 0.062 |
| 150 | 0.070 |
| 180 | 0.071 |
| 210 | 0.070 |
| 240 | 0.062 |
| 270 | 0.045 |
| 300 | 0.025 |
| 330 | 0.007 |

**N/C=C/c1ccncc1**

| C2-C3-C4-C5 angle (degrees) | energy (eV) |
| --- | --- |
| 0 | 0.001 |
| 30 | 0.012 |
| 60 | 0.107 |
| 90 | 0.193 |
| 120 | 0.106 |
| 150 | 0.012 |
| 180 | 0.001 |
| 210 | 0.012 |
| 240 | 0.106 |
| 270 | 0.193 |
| 300 | 0.107 |
| 330 | 0.012 |

**C=NCSC**

| C1-N2-C3-S4 angle (degrees) | energy (eV) |
| --- | --- |
| 0 | 0.000 |
| 30 | 0.031 |
| 60 | 0.085 |
| 90 | 0.056 |
| 120 | 0.027 |
| 150 | 0.078 |
| 180 | 0.138 |
| 210 | 0.078 |
| 240 | 0.027 |
| 270 | 0.056 |
| 300 | 0.085 |
| 330 | 0.031 |

**O=C[C@@H]1N[C@@H]1CF**

| N4-C5-C6-F7 angle (degrees) | energy (eV) |
| --- | --- |
| 0 | 0.181 |
| 30 | 0.122 |
| 60 | 0.051 |
| 90 | 0.038 |
| 120 | 0.106 |
| 150 | 0.113 |
| 180 | 0.028 |
| 210 | 0.000 |
| 240 | 0.070 |
| 270 | 0.201 |
| 300 | 0.188 |
| 330 | 0.174 |